Enthalpies of homolysis (computed, gas phase, 298.15 K, ±0.5 kcal/mol)

CC(O)(C#N)CO:

bond: radicals formed; enthalpy of homolysis (kcal/mol)
C-C: C[C](O)C#N + [CH2]O; 76.6
C-C: methyl radical, [CH3] + N#C[C](O)CO; 81.4
C-O: C[C](C#N)CO + hydroxyl radical, [OH]; 88.7
C-O: [CH2]C(C)(O)C#N + hydroxyl radical, [OH]; 98.1
C-H: CC(O)(C#N)[CH]O + hydrogen atom, [H]; 98.6
C-H: [CH2]C(O)(C#N)CO + hydrogen atom, [H]; 104.1
O-H: CC(O)(C#N)C[O] + hydrogen atom, [H]; 107.7
O-H: CC([O])(C#N)CO + hydrogen atom, [H]; 109.6
C-C: C[C](O)CO + [C]#N; 113.0

CC(O)(C#N)C[N+](=O)[O-]:

C-N: [CH2]C(C)(O)C#N + O=[N+][O-]; 60.7
C-C: C[C](O)C#N + [CH2][N+](=O)[O-]; 75.5
C-C: methyl radical, [CH3] + N#C[C](O)C[N+](=O)[O-]; 79.3
C-O: C[C](C#N)C[N+](=O)[O-] + hydroxyl radical, [OH]; 87.0
C-H: CC(O)(C#N)[CH][N+](=O)[O-] + hydrogen atom, [H]; 100.4
C-H: [CH2]C(O)(C#N)C[N+](=O)[O-] + hydrogen atom, [H]; 104.6
C-C: C[C](O)C[N+](=O)[O-] + [C]#N; 108.8
O-H: CC([O])(C#N)C[N+](=O)[O-] + hydrogen atom, [H]; 112.1